Bond strengths, computed (isolated molecules, 298.15 K, some bonds left out, from a machine-learned potential, ±2 kJ/mol)

COC(=O)C1CCCC(Br)N1:

| bond | radicals formed | bond dissociation enthalpy (kJ/mol) |
| --- | --- | --- |
| C-O | [CH3] + [O]C(=O)C1CCCC(Br)N1 | 373.6 |
| C-O | C[O] + O=[C]C1CCCC(Br)N1 | 423.2 |
| C-C | CO[C]=O + BrC1CCC[CH]N1 | 365.9 |
| C-Br | COC(=O)C1CCC[CH]N1 + [Br] | 295.0 |
| C-H | [CH2]OC(=O)C1CCCC(Br)N1 + [H] | 417.6 |
| C-H | COC(=O)C1[CH]CCC(Br)N1 + [H] | 424.6 |
| C-H | COC(=O)C1C[CH]CC(Br)N1 + [H] | 417.8 |
| C-H | COC(=O)C1CCC[C](Br)N1 + [H] | 409.5 |
| N-H | COC(=O)C1CCCC(Br)[N]1 + [H] | 428.4 |

COC(=O)C1CCCC(C(=O)OC)N1:

| bond | radicals formed | bond dissociation enthalpy (kJ/mol) |
| --- | --- | --- |
| C-O | [CH3] + COC(=O)C1CCCC(C([O])=O)N1 | 367.5 |
| C-O | C[O] + COC(=O)C1CCCC([C]=O)N1 | 413.7 |
| C-C | CO[C]=O + COC(=O)C1CCC[CH]N1 | 357.9 |
| C-H | [CH2]OC(=O)C1CCCC(C(=O)OC)N1 + [H] | 416.4 |
| C-H | COC(=O)C1[CH]CCC(C(=O)OC)N1 + [H] | 423.0 |
| C-H | COC(=O)C1C[CH]CC(C(=O)OC)N1 + [H] | 414.8 |
| N-H | COC(=O)C1CCCC(C(=O)OC)[N]1 + [H] | 415.9 |